Computed reaction enthalpies from bond strengths (isolated molecules, 298.15 K, bond dissociation enthalpies in kJ/mol, ±2 kJ/mol)

NCC(O)c1nnc(NO)s1 + hydrogen sulfide (S) → NS + CC(O)c1nnc(NO)s1; broken N-C in NCC(O)c1nnc(NO)s1 382, S-H in hydrogen sulfide (S) 380; formed N-S in NS 279, C-H in CC(O)c1nnc(NO)s1 433; ΔH 762 - 712 = 50 kJ/mol